# Reaction energies, computed (gas phase, 298.15 K, ±2 kJ/mol)

reaction                                                                       ΔH (kJ/mol)  ΔG (kJ/mol)
C=C(C)C(CO)CO + hydrogen bromide (Br) -> CC(CBr)C(CO)CO                        -66          -20
C=C(C)C(CO)CO + 1,3-butadiene (C=CC=C) -> CC1(C(CO)CO)CC=CCC1                  -147         -83
C=C(C)C(CO)CO -> C=C(C)C(C=O)CO + hydrogen ([H][H])                            70           30
C=C(C)C(CO)CO + hydrogen chloride (Cl) -> CC(C)(Cl)C(CO)CO                     -67          -19
C=C(C)C(CO)CO + hydrogen chloride (Cl) -> CC(CCl)C(CO)CO                       -46          -4
C=C(C)C(CO)CO + hydrogen ([H][H]) -> CC(C)C(CO)CO                              -115         -80
C=C(C)C(CO)CO + methane (C) -> isobutene (C=C(C)C) + OCCCO                     12           1
C=C(C)C(CO)CO + water (O) -> CC(C)(O)C(CO)CO                                   -46          1
CC(C)C(CO)CO + chlorine (ClCl) -> CC(C)(Cl)C(CO)CO + hydrogen chloride (Cl)    -136         -130
CC(C)C(CO)CO + chlorine (ClCl) -> CC(C)C(Cl)(CO)CO + hydrogen chloride (Cl)    -137         -131
CC(C)C(CO)CO -> CC(C)C(C=O)CO + hydrogen ([H][H])                              69           31
CC(C)C(CO)CO -> C=C(CO)C(C)C + water (O)                                       34           -15
CC(C)C(CO)CO + methane (C) -> ethane (CC) + CCC(CO)CO                          14           9
CC(C)C(CO)CO + methane (C) -> isobutane (CC(C)C) + OCCCO                       10           2
CP(C)C(CO)CO + methane (C) -> ethanol (CCO) + CP(C)CCO                         19           5
CP(C)C(CO)CO -> CP(C)C(C=O)CO + hydrogen ([H][H])                              69           30
CP(C)C(CO)CO + chlorine (ClCl) -> CP(C)C(CO)C(O)Cl + hydrogen chloride (Cl)    -145         -142
CP(C)C(CO)CO + methane (C) -> CC(CO)P(C)C + methanol (CO)                      31           19
CP(C)C(CO)CO -> C=C(CO)P(C)C + water (O)                                       42           -8
CP(C)C(CO)CO + chlorine (ClCl) -> CP(CCl)C(CO)CO + hydrogen chloride (Cl)      -110         -109
CS(=O)C(CO)CO + methane (C) -> CC(CO)S(C)=O + methanol (CO)                    23           12
CS(=O)C(CO)CO + chlorine (ClCl) -> CS(=O)C(CO)C(O)Cl + hydrogen chloride (Cl)  -138         -137
CS(=O)C(CO)CO + chlorine (ClCl) -> O=S(CCl)C(CO)CO + hydrogen chloride (Cl)    -100         -98
CS(=O)C(CO)CO + methane (C) -> ethanol (CCO) + CS(=O)CCO                       19           7
CS(=O)C(CO)CO -> CS(=O)C(C=O)CO + hydrogen ([H][H])                            84           45
CS(=O)C(CO)CO -> C=C(CO)S(C)=O + water (O)                                     42           -6